Reaction enthalpies from bond strengths, computed (isolated molecules, 298.15 K, bond dissociation enthalpies in kcal/mol, from a machine-learned potential, ±0.4 kcal/mol)

COC(C)C=O + O -> CC(O)C=O + CO
Broken: C-O in COC(C)C=O 75.1, O-H in O 118.6
Formed: C-O in CC(O)C=O 86.7, O-H in CO 104.7
ΔH = 193.7 - 191.4 = 2.3 kcal/mol

CC=CCC#N + BrBr -> CBr + N#CCC=CBr
Broken: C-C in CC=CCC#N 103.1, Br-Br in BrBr 46.0
Formed: C-Br in CBr 70.2, C-Br in N#CCC=CBr 80.4
ΔH = 149.1 - 150.6 = -1.5 kcal/mol